Bonds broken and formed, computed (isolated molecules, 298.15 K, bond dissociation enthalpies in kcal/mol, machine-learned potential, ±0.6 kcal/mol):

C=CS(=O)(=O)CCc1ccc(OC)cc1 + OO → COc1ccc(CCO)cc1 + C=CS(=O)(=O)O; broken C-S in C=CS(=O)(=O)CCc1ccc(OC)cc1 73.9, O-O in OO 50.1; formed C-O in COc1ccc(CCO)cc1 95.9, S-O in C=CS(=O)(=O)O 89.7; ΔH 124.0 - 185.6 = -61.6 kcal/mol